Conformers of CO/C(CCC#N)=N\C[Si](C)(C)C, computed (isolated molecules, atoms numbered as in the SMILES, hydrogens last, ±0.4 kJ/mol):

| conformer | shape | ΔE (kJ/mol) |
| --- | --- | --- |
| 1 | C1-O2-C3-C4 12°; O2-C3-C4-C5 -172°; C3-C4-C5-C6 68°; C3-N8-C9-Si10 94°; N8-C9-Si10-C11 -175° | 0.00 |
| 2 | C1-O2-C3-C4 1°; O2-C3-C4-C5 180°; C3-C4-C5-C6 180°; C3-N8-C9-Si10 -95°; N8-C9-Si10-C11 60° | 1.32 |
| 3 | C1-O2-C3-C4 7°; O2-C3-C4-C5 -172°; C3-C4-C5-C6 71°; C3-N8-C9-Si10 -95°; N8-C9-Si10-C11 60° | 5.70 |
| 4 | C1-O2-C3-C4 16°; O2-C3-C4-C5 -119°; C3-C4-C5-C6 67°; C3-N8-C9-Si10 -96°; N8-C9-Si10-C11 -180° | 9.59 |